**Computed geometry and vibrations (gas phase, Å, at the energy minimum)**

**COC(=O)COC(=O)CBr, C5H7BrO4**

Harmonic vibrations (cm^-1): 24, 43, 48, 91, 137, 147, 162, 238, 300, 347, 369, 480, 564, 580, 683, 729, 796, 858, 916, 926, 1024, 1057, 1101, 1150, 1186, 1219, 1237, 1258, 1296, 1333, 1419, 1469, 1476, 1482, 1498, 1509, 1808, 1826, 3070, 3096, 3131, 3154, 3158, 3188, 3213
Zero-point energy: 78.3 kcal/mol
Entropy at 298.15 K (vibrations below 60 cm^-1 counted as 60): 448.3 J/(mol K)
Rotational constants (GHz): 3.884, 0.316, 0.311

17
COC(=O)COC(=O)CBr
C -2.426 -0.679 -2.196
C -0.783 0.156 -0.771
H -1.998 -1.677 -2.185
H -0.892 1.945 0.390
C 2.817 -0.036 1.525
H -2.045 -0.133 -3.055
Br 3.073 0.762 3.274
H 3.291 0.622 0.807
O -2.094 0.013 -0.984
O 0.708 -1.175 1.438
O 0.825 0.987 0.823
H -3.508 -0.723 -2.217
H -1.116 0.446 1.320
O 0.083 -0.241 -1.501
C -0.556 0.920 0.517
C 1.345 -0.172 1.265
H 3.277 -1.015 1.551

**COC(=O)COC(=O)CC(=O)OC, C7H10O6**

Harmonic vibrations (cm^-1): 16, 37, 40, 52, 93, 132, 146, 149, 162, 169, 240, 259, 304, 347, 362, 398, 484, 578, 594, 604, 692, 726, 802, 874, 916, 928, 971, 1027, 1041, 1059, 1122, 1180, 1187, 1187, 1216, 1220, 1236, 1257, 1294, 1328, 1382, 1420, 1458, 1472, 1480, 1482, 1497, 1498, 1509, 1509, 1801, 1817, 1828, 3069, 3069, 3093, 3096, 3151, 3152, 3153, 3156, 3185, 3185
Zero-point energy: 111.3 kcal/mol
Entropy at 298.15 K (vibrations below 60 cm^-1 counted as 60): 502.9 J/(mol K)
Rotational constants (GHz): 3.028, 0.295, 0.290

23
COC(=O)COC(=O)CC(=O)OC
H 4.580 -0.269 1.820
O 0.035 0.023 1.664
O 2.656 -0.955 0.191
C -2.635 -0.266 -0.294
H -4.558 0.336 -1.984
O -3.616 -1.050 -0.757
C -1.458 -1.101 0.149
H 1.202 1.811 0.495
C 2.618 0.243 0.177
O -2.702 0.932 -0.228
H 1.688 1.585 -1.199
H -5.195 0.230 -0.334
C -0.299 -0.227 0.539
H -5.494 -1.102 -1.487
O 0.320 0.255 -0.555
C 4.807 0.360 0.964
H 5.199 -0.256 0.159
C -4.793 -0.341 -1.167
O 3.625 1.047 0.532
C 1.437 1.077 -0.272
H -1.174 -1.774 -0.658
H -1.755 -1.695 1.010
H 5.513 1.137 1.233

**COC(=O)COC(=O)CC(=O)OO, C6H8O7**

Harmonic vibrations (cm^-1): 29, 69, 76, 94, 112, 138, 150, 167, 213, 252, 304, 332, 350, 380, 443, 493, 571, 578, 605, 623, 676, 726, 767, 849, 873, 925, 958, 977, 1020, 1059, 1123, 1185, 1186, 1220, 1238, 1289, 1301, 1324, 1332, 1427, 1452, 1466, 1477, 1487, 1499, 1507, 1792, 1819, 1840, 3074, 3096, 3096, 3156, 3162, 3162, 3195, 3565
Zero-point energy: 96.2 kcal/mol
Entropy at 298.15 K (vibrations below 60 cm^-1 counted as 60): 478.6 J/(mol K)
Rotational constants (GHz): 1.589, 0.473, 0.433

21
COC(=O)COC(=O)CC(=O)OO
C -1.341 -0.664 0.261
H 2.452 2.261 -0.324
H 3.276 1.274 0.901
O 0.397 1.755 1.155
O 2.165 0.050 -1.983
H -0.539 -0.191 2.179
H -4.500 -1.159 0.437
O -1.161 -0.364 -0.894
C -3.624 -0.895 -0.143
O 0.992 -0.384 0.790
C -0.260 -0.784 1.311
C 2.521 1.271 0.118
O 3.983 -0.379 -0.840
C 1.184 0.957 0.733
O 1.032 0.943 -1.964
C 2.970 0.252 -0.902
H -0.159 -1.828 1.595
O -2.523 -0.961 0.780
H -3.469 -1.598 -0.956
H 0.313 0.333 -1.711
H -3.710 0.111 -0.542